Conformers, calculated (gas phase, atoms numbered as in the SMILES, hydrogens last, ±0.1 kcal/mol)

Cl[C@@H]1CCCNCN1

{"conformer": "1", "shape": "differs in other angles", "delta_e_kcal_per_mol": 0.00}
{"conformer": "2", "shape": "differs in other angles", "delta_e_kcal_per_mol": 0.60}
{"conformer": "3", "shape": "differs in other angles", "delta_e_kcal_per_mol": 2.56}
{"conformer": "4", "shape": "differs in other angles", "delta_e_kcal_per_mol": 3.12}
{"conformer": "5", "shape": "differs in other angles", "delta_e_kcal_per_mol": 3.90}

COC(=O)c1cccc(C(F)(F)C(=O)CC(C)=O)c1

{"conformer": "1", "shape": "C1-O2-C3-O4 1°; O2-C3-C5-C6 -176°; C8-C9-C10-F11 45°; C9-C10-C13-O14 87°; C10-C13-C15-C16 73°", "delta_e_kcal_per_mol": 0.00}
{"conformer": "2", "shape": "C1-O2-C3-O4 0°; O2-C3-C5-C6 -178°; C8-C9-C10-F11 35°; C9-C10-C13-O14 -45°; C10-C13-C15-C16 -74°", "delta_e_kcal_per_mol": 0.04}
{"conformer": "3", "shape": "C1-O2-C3-O4 1°; O2-C3-C5-C6 -179°; C8-C9-C10-F11 38°; C9-C10-C13-O14 51°; C10-C13-C15-C16 72°", "delta_e_kcal_per_mol": 0.04}
{"conformer": "4", "shape": "C1-O2-C3-O4 0°; O2-C3-C5-C6 -2°; C8-C9-C10-F11 -40°; C9-C10-C13-O14 -52°; C10-C13-C15-C16 -71°", "delta_e_kcal_per_mol": 0.28}
{"conformer": "5", "shape": "C1-O2-C3-O4 0°; O2-C3-C5-C6 0°; C8-C9-C10-F11 -178°; C9-C10-C13-O14 37°; C10-C13-C15-C16 78°", "delta_e_kcal_per_mol": 0.28}

COc1c[nH]c(SCc2cccc(C(F)(F)F)c2)n1

{"conformer": "1", "shape": "C1-O2-C3-C4 -178°; N5-C6-S7-C8 -107°; C6-S7-C8-C9 61°; S7-C8-C9-C10 87°; C12-C13-C14-F15 -3°", "delta_e_kcal_per_mol": 0.00}
{"conformer": "2", "shape": "C1-O2-C3-C4 -174°; N5-C6-S7-C8 112°; C6-S7-C8-C9 -54°; S7-C8-C9-C10 -80°; C12-C13-C14-F15 125°", "delta_e_kcal_per_mol": 0.00}
{"conformer": "3", "shape": "C1-O2-C3-C4 178°; N5-C6-S7-C8 107°; C6-S7-C8-C9 -60°; S7-C8-C9-C10 93°; C12-C13-C14-F15 172°", "delta_e_kcal_per_mol": 0.03}
{"conformer": "4", "shape": "C1-O2-C3-C4 177°; N5-C6-S7-C8 107°; C6-S7-C8-C9 -59°; S7-C8-C9-C10 91°; C12-C13-C14-F15 113°", "delta_e_kcal_per_mol": 0.08}

CCOc1cccnc1S(=O)(=O)NC(C)C

{"conformer": "1", "shape": "C1-C2-O3-C4 -180°; C2-O3-C4-C5 -1°; N8-C9-S10-O11 123°; C9-S10-N13-C14 70°; S10-N13-C14-C15 93°", "delta_e_kcal_per_mol": 0.00}
{"conformer": "2", "shape": "C1-C2-O3-C4 171°; C2-O3-C4-C5 80°; N8-C9-S10-O11 -126°; C9-S10-N13-C14 -69°; S10-N13-C14-C15 145°", "delta_e_kcal_per_mol": 1.05}
{"conformer": "3", "shape": "C1-C2-O3-C4 76°; C2-O3-C4-C5 8°; N8-C9-S10-O11 -123°; C9-S10-N13-C14 -70°; S10-N13-C14-C15 145°", "delta_e_kcal_per_mol": 1.24}
{"conformer": "4", "shape": "C1-C2-O3-C4 179°; C2-O3-C4-C5 1°; N8-C9-S10-O11 133°; C9-S10-N13-C14 88°; S10-N13-C14-C15 -71°", "delta_e_kcal_per_mol": 1.30}

NC(=O)c1cccc(S)c1

{"conformer": "1", "shape": "H11-N1-C2-O3 -9°; N1-C2-C4-C5 18°; C7-C8-S9-H16 0°", "delta_e_kcal_per_mol": 0.00}
{"conformer": "2", "shape": "H11-N1-C2-O3 -9°; N1-C2-C4-C5 -158°; C7-C8-S9-H16 4°", "delta_e_kcal_per_mol": 0.03}
{"conformer": "3", "shape": "H11-N1-C2-O3 9°; N1-C2-C4-C5 158°; C7-C8-S9-H16 178°", "delta_e_kcal_per_mol": 0.14}

CC(=O)O[C@@H](N)C(=O)OCC=O

{"conformer": "1", "shape": "C1-C2-O4-C5 178°; C2-O4-C5-N6 -176°; O4-C5-N6-H17 58°; O4-C5-C7-O8 -42°; C5-C7-O9-C10 180°", "delta_e_kcal_per_mol": 0.00}
{"conformer": "2", "shape": "C1-C2-O4-C5 180°; C2-O4-C5-N6 75°; O4-C5-N6-H17 -62°; O4-C5-C7-O8 -91°; C5-C7-O9-C10 -175°", "delta_e_kcal_per_mol": 0.35}
{"conformer": "3", "shape": "C1-C2-O4-C5 -179°; C2-O4-C5-N6 -177°; O4-C5-N6-H17 -66°; O4-C5-C7-O8 144°; C5-C7-O9-C10 -180°", "delta_e_kcal_per_mol": 1.68}
{"conformer": "4", "shape": "C1-C2-O4-C5 179°; C2-O4-C5-N6 -176°; O4-C5-N6-H17 57°; O4-C5-C7-O8 -42°; C5-C7-O9-C10 179°", "delta_e_kcal_per_mol": 2.51}
{"conformer": "5", "shape": "C1-C2-O4-C5 172°; C2-O4-C5-N6 162°; O4-C5-N6-H17 55°; O4-C5-C7-O8 118°; C5-C7-O9-C10 169°", "delta_e_kcal_per_mol": 2.53}